Interaction energies, computed (isolated molecules, molecules kept rigid in the shapes that they have in contact, zero with the same shapes far apart, from a machine-learned potential, ±0.1 kcal/mol):

C[C@@H](Br)C=O and C#C, O···C

| distance (Å) | interaction energy (kcal/mol) |
| --- | --- |
| 2.85 | -1.8 |
| 3.05 | -3.3 |
| 3.25 | -3.7 |
| 3.45 | -3.5 |
| 3.65 | -3.1 |
| 3.95 | -2.4 |
| 4.25 | -1.8 |
| 4.75 | -1.1 |
| 5.25 | -0.7 |
| 6.25 | -0.3 |
| 7.25 | -0.1 |
| 9.25 | 0.0 |

CSC=N and N#Cc1ccccc1, C···N

| distance (Å) | interaction energy (kcal/mol) |
| --- | --- |
| 2.92 | -4.8 |
| 3.12 | -6.3 |
| 3.32 | -6.7 |
| 3.52 | -6.4 |
| 3.72 | -5.9 |
| 4.02 | -4.9 |
| 4.32 | -3.9 |
| 4.82 | -2.7 |
| 5.32 | -1.9 |
| 6.32 | -1.0 |
| 7.32 | -0.6 |
| 9.32 | -0.3 |

C/N=C/COC and O, N···H

| distance (Å) | interaction energy (kcal/mol) |
| --- | --- |
| 1.55 | -3.0 |
| 1.75 | -7.0 |
| 1.95 | -7.8 |
| 2.15 | -7.4 |
| 2.35 | -6.4 |
| 2.65 | -4.9 |
| 2.95 | -3.6 |
| 3.45 | -2.2 |
| 3.95 | -1.3 |
| 4.95 | -0.5 |
| 5.95 | -0.2 |
| 7.95 | -0.1 |

CC#CO and CC#N, H···N

| distance (Å) | interaction energy (kcal/mol) |
| --- | --- |
| 1.46 | -2.5 |
| 1.66 | -7.4 |
| 1.86 | -8.5 |
| 2.06 | -8.0 |
| 2.26 | -6.9 |
| 2.56 | -5.3 |
| 2.86 | -4.0 |
| 3.36 | -2.5 |
| 3.86 | -1.7 |
| 4.86 | -0.8 |
| 5.86 | -0.5 |
| 7.86 | -0.2 |